Electron affinities of radicals (computed, gas phase, 298.15 K, ±0.5 kcal/mol)

| radical | anion | electron affinity (kcal/mol) |
| --- | --- | --- |
| [C]#CC1NCC(N)(O)S1 | [C-]#CC1NCC(N)(O)S1 | 79.8 |
| [C]#CC1NCC1CO | [C-]#CC1NCC1CO | 78.6 |
| C#CC1[N]CC1CO | C#CC1[N-]CC1CO | 34.0 |
| C#CC1NCC1C[O] | C#CC1NCC1C[O-] | 53.6 |
| [C]#CC1NCCC1C=O | [C-]#CC1NCCC1C=O | 77.1 |
| C#CC1[N]CCC1C=O | C#CC1[N-]CCC1C=O | 35.0 |
| C#CC1NCC[C]1C=O | C#CC1NCC[C-]1C=O | 42.8 |
| [C]#CC1NCCC1F | [C-]#CC1NCCC1F | 75.6 |
| C#CC1[N]CCC1F | C#CC1[N-]CCC1F | 27.4 |
| [C]#CC1OCCS1 | [C-]#CC1OCCS1 | 75.3 |
| [C]#CC1SCCC(C)S1 | [C-]#CC1SCCC(C)S1 | 78.6 |